Acidities (computed, isolated molecules, 298.15 K, from a machine-learned potential, ±0.5 kcal/mol)

NCCOCOCOc1ccccc1

{"ion_formed": "[NH-]CCOCOCOc1ccccc1", "atom": "N", "deprotonation_enthalpy_kcal_per_mol": 390.0}

COC(=O)c1cccnc1N

{"ion_formed": "COC(=O)c1cccnc1[NH-]", "atom": "N", "deprotonation_enthalpy_kcal_per_mol": 360.2}

N#CC1CC(=O)N1

{"ion_formed": "N#CC1CC(=O)[N-]1", "atom": "N", "deprotonation_enthalpy_kcal_per_mol": 342.3}
{"ion_formed": "N#CC1[CH-]C(=O)N1", "atom": "C", "deprotonation_enthalpy_kcal_per_mol": 358.4}
{"ion_formed": "N#C[C-]1CC(=O)N1", "atom": "C", "deprotonation_enthalpy_kcal_per_mol": 364.3}

C#CN(F)C(=O)O

{"ion_formed": "C#CN(F)C(=O)[O-]", "atom": "O", "deprotonation_enthalpy_kcal_per_mol": 321.8}
{"ion_formed": "[C-]#CN(F)C(=O)O", "atom": "C", "deprotonation_enthalpy_kcal_per_mol": 349.3}

O=C(CCc1ccccc1)Nc1cccc(O)c1

{"ion_formed": "O=C(CCc1ccccc1)Nc1cccc([O-])c1", "atom": "O", "deprotonation_enthalpy_kcal_per_mol": 343.1}
{"ion_formed": "O=C(CCc1ccccc1)[N-]c1cccc(O)c1", "atom": "N", "deprotonation_enthalpy_kcal_per_mol": 344.5}
{"ion_formed": "O=C([CH-]Cc1ccccc1)Nc1cccc(O)c1", "atom": "C", "deprotonation_enthalpy_kcal_per_mol": 360.6}

Cc1ncnnc1N

{"ion_formed": "Cc1ncnnc1[NH-]", "atom": "N", "deprotonation_enthalpy_kcal_per_mol": 349.4}

Fc1ccnc(S)n1

{"ion_formed": "Fc1ccnc([S-])n1", "atom": "S", "deprotonation_enthalpy_kcal_per_mol": 333.7}

CC(=O)ONCc1ccc(C)cc1

{"ion_formed": "[CH2-]C(=O)ONCc1ccc(C)cc1", "atom": "C", "deprotonation_enthalpy_kcal_per_mol": 364.1}
{"ion_formed": "CC(=O)O[N-]Cc1ccc(C)cc1", "atom": "N", "deprotonation_enthalpy_kcal_per_mol": 368.5}

ON=CCCCl

{"ion_formed": "[O-]N=CCCCl", "atom": "O", "deprotonation_enthalpy_kcal_per_mol": 355.2}